Reaction energies, calculated (gas phase, 298.15 K, ±3 kJ/mol)

reaction: reaction enthalpy (kJ/mol)
COC(=O)CCCN + ClCl → COC(=O)C(Cl)CCN + Cl: -110.5
COC(=O)CCON=O + C → CCC(=O)OC + CON=O: 20.5
COC(=O)CCS(C)=O + O → CO + CS(=O)CCC(=O)O: 22.3